## Calculated tautomeric equilibria (gas phase, 298.15 K, ±0.014 eV)

tautomer A       tautomer B       ΔH (A to B) (eV)  ΔG (A to B) (eV)
N=C(O)C1C=COC1   NC(=O)C1C=COC1   -0.493            -0.511
NC(O)=C1C=COC1   NC(=O)C1C=COC1   -0.865            -0.865
OCc1ccc[nH]c1=S  OCc1cccnc1S      0.100             0.052
CS(=O)CN=O       CS(=O)C=NO       -0.611            -0.581
OC=C(O)F         O=C(F)CO         -1.059            -1.070
O=CC(O)F         O=C(F)CO         -0.543            -0.562
S=CCCBr          SC=CCBr          -0.093            -0.091
CCC(O)C(=N)O     CCC(O)C(N)=O     -0.564            -0.582
CCC(O)=C(N)O     CCC(O)C(N)=O     -1.074            -1.068
CC=C(O)C(N)O     CCC(O)C(N)=O     -1.058            -1.061
CCC(=O)C(N)O     CCC(O)C(N)=O     -0.570            -0.563
C#CCC(N)C=C(N)O  C#CCC(N)CC(N)=O  -0.908            -0.919
C#CCC(N)CC(=N)O  C#CCC(N)CC(N)=O  -0.548            -0.569
NC(=O)CB(O)O     N=C(O)CB(O)O     0.623             0.639
NC(O)=CB(O)O     N=C(O)CB(O)O     -0.084            -0.095